**Bonds broken and formed (computed, gas phase, 298.15 K, bond dissociation enthalpies in kcal/mol, machine-learned potential, ±0.5 kcal/mol)**

CC#CC(O)(O)CCF + C (methane) -> CF (fluoromethane) + CC#CC(O)(O)CC; broken F-C in CC#CC(O)(O)CCF 113.4, C-H in C (methane) 104.7; formed F-C in CF (fluoromethane) 110.3, C-H in CC#CC(O)(O)CC 101.3; ΔH 218.1 - 211.6 = 6.5 kcal/mol